# Bond lengths and angles, calculated (gas phase, atoms numbered as in the SMILES, hydrogens last)

## C=C[C@]1(B(O)O)CCC[C@@H](Cl)C[C@@H]1N

| bond | length (Å) |
| --- | --- |
| C1=C2 | 1.336 |
| C2-C3 | 1.505 |
| C3-B4 | 1.601 |
| B4-O5 | 1.364 |
| B4-O6 | 1.363 |
| C3-C7 | 1.539 |
| C7-C8 | 1.531 |
| C8-C9 | 1.531 |
| C9-C10 | 1.523 |
| C10-Cl11 | 1.808 |
| C10-C12 | 1.521 |
| C12-C13 | 1.534 |
| C13-N14 | 1.472 |
| C13-C3 | 1.550 |

| angle | value (degrees) |
| --- | --- |
| C1-C2-C3 | 127.8 |
| C2-C3-B4 | 108.9 |
| C2-C3-C7 | 112.8 |
| C2-C3-C13 | 109.3 |
| B4-C3-C7 | 107.0 |
| B4-C3-C13 | 105.3 |
| C7-C3-C13 | 113.1 |
| C3-B4-O5 | 124.0 |
| C3-B4-O6 | 117.5 |
| O5-B4-O6 | 118.3 |
| C3-C7-C8 | 117.4 |
| C7-C8-C9 | 112.3 |
| C8-C9-C10 | 114.0 |
| C9-C10-Cl11 | 108.1 |

## C=C[C@]1(Br)[C@H](Br)C[C@]2(Br)[C@@H](CSC)CNC[C@H]12

| bond | length (Å) |
| --- | --- |
| C1=C2 | 1.329 |
| C2-C3 | 1.500 |
| C3-Br4 | 1.949 |
| C3-C5 | 1.534 |
| C5-Br6 | 1.932 |
| C5-C7 | 1.522 |
| C7-C8 | 1.540 |
| C8-Br9 | 1.982 |
| C8-C10 | 1.525 |
| C10-C11 | 1.524 |
| C11-S12 | 1.807 |
| S12-C13 | 1.800 |
| C10-C14 | 1.539 |
| C14-N15 | 1.465 |
| N15-C16 | 1.455 |
| C16-C17 | 1.529 |
| C17-C3 | 1.552 |
| C17-C8 | 1.559 |

| angle | value (degrees) |
| --- | --- |
| C1-C2-C3 | 128.2 |
| C2-C3-Br4 | 111.4 |
| C2-C3-C5 | 112.3 |
| C2-C3-C17 | 113.3 |
| Br4-C3-C5 | 110.0 |
| Br4-C3-C17 | 109.0 |
| C5-C3-C17 | 100.2 |
| C3-C5-Br6 | 114.8 |
| C3-C5-C7 | 103.9 |
| Br6-C5-C7 | 112.7 |
| C5-C7-C8 | 104.1 |
| C7-C8-Br9 | 108.4 |
| C7-C8-C10 | 114.1 |
| C7-C8-C17 | 105.8 |